## Enthalpies of isomers (calculated, isolated molecules, 298.15 K)

### C12H12N2O3 (±3 kJ/mol)

isomer: enthalpy above the lowest of these (kJ/mol)
- NC(=O)[C@@H]1CCC=C1c1ccc([N+](=O)[O-])cc1: 0
- CC(=O)N[C@@H]1C=C(c2ccc([N+](=O)[O-])cc2)C1: 110
- CC(=O)N[C@H]1[C@@H]2[C@@H](c3ccc([N+](=O)[O-])cc3)[C@H]12: 201

### C6H10N4O3S (±3 kJ/mol)

- C[C@@H](c1cnc(CO)nn1)S(N)(=O)=O: 0
- N#C[C@@]1(N/C=C\S(N)(=O)=O)NCCO1: 24
- O=C(CCN(CO)CO)c1nnsn1: 35
- CC(=O)c1nsc([C@@H](N)NOCO)n1: 46
- O=S(=O)(N[C@@H]1CCCN1)c1ncon1: 78
- CNc1nc(S(C)(=O)=O)ncc1NO: 79
- NNc1nc(CCO)oc1/C(S)=N/O: 138
- COC[C@@](C)(C[N+](=O)[O-])c1nnns1: 301

### C5H7F3O4S (±1 kJ/mol)

- CS(=O)(=O)C/C(O)=C\OC(F)(F)F: 0
- CS(=O)(=O)C/C(O)=C/OC(F)(F)F: 5

### C9H14N2O (±0.9 kJ/mol)

- CO/C(CCC#N)=N/CC1CC1: 0
- CO/C(CCC#N)=N\CC1CC1: 12

### C9H14O (±1.9 kJ/mol)

- CC(=O)C[C@@H]1C=CCCC1: 0
- C=CC[C@@H]1CCC=C[C@H]1O: 71
- C1C[C@@H]2[C@@H]3CC[C@@H]3C[C@@H]2O1: 74
- CC(=O)C/C=C/CC1CC1: 114
- CC#CCCCCC(C)=O: 117
- C#C[C@@H]1CCCC[C@H]1CO: 126
- OCC#CC1CCCCC1: 131
- C=C[C@@H](C=O)CC1CCC1: 136
- C=CO[C@@H](/C=C/C)C(=C)C: 164
- C/C(=C\C1CCC1)[C@@H]1CO1: 216
- C=C(C)[C@@H]1C=C(COC)C1: 218
- C=CCC=C=CCCOC: 252

### C7H9N (±0.8 kJ/mol)

- CC#C/C=C/C=N/C: 0
- CC#C/C=C\C=N\C: 0
- CC#C/C=C/C=N\C: 15
- CC#C/C=C\C=N/C: 17

### C2H4FO4P (±0.8 kJ/mol)

- O=P(O)(O)O/C=C\F: 0
- O=P(O)(O)O/C=C/F: 3

### C13H23N3Si (±1.1 kJ/mol)

- C[Si](C)(C)[C@@H]1CC[C@@H](Cc2cnccn2)NC1: 0
- C[Si](C)(C)[C@@H]1CC[C@H](Cc2cnccn2)NC1: 11